Calculated isomers of C9H16FNO2 (isolated molecules, 298.15 K, ±0.2 kcal/mol)

isomer	enthalpy above the lowest of these (kcal/mol)
COC(=O)[C@H]1CC[C@@H](F)C[C@H]1CN	1.8
COC(=O)[C@H]1CC[C@H](F)C[C@H]1CN	1.1
COC(=O)[C@H]1CC[C@H](F)C[C@@H]1CN	0.3
COC(=O)[C@H]1CC[C@@H](F)C[C@@H]1CN	0.0